Computed effects of one substituent (isolated molecules, 298.15 K, ±2 kJ/mol)

**Bond dissociation enthalpy**

substituent	molecule	product	bond dissociation enthalpy (kJ/mol)
methoxy	C=Cc1ccc2cc(OC)oc2c1	C=Cc1ccc2[c]c(OC)oc2c1 + [H]	506.3
ethyl	C=Cc1ccc2cc(CC)oc2c1	C=Cc1ccc2[c]c(CC)oc2c1 + [H]	502.3
acetamido	C=Cc1ccc2cc(NC(C)=O)oc2c1	C=Cc1ccc2[c]c(NC(C)=O)oc2c1 + [H]	509.4
dimethylamino	C=Cc1ccc2cc(N(C)C)oc2c1	C=Cc1ccc2[c]c(N(C)C)oc2c1 + [H]	504.4
amino	C=Cc1ccc2cc(N)oc2c1	C=Cc1ccc2[c]c(N)oc2c1 + [H]	506.0
carbamoyl	C=Cc1ccc2cc(C(N)=O)oc2c1	C=Cc1ccc2[c]c(C(N)=O)oc2c1 + [H]	508.6
cyclopropyl	C=Cc1ccc2cc(C3CC3)oc2c1	C=Cc1ccc2[c]c(C3CC3)oc2c1 + [H]	501.8
trifluoromethyl	C=Cc1ccc2cc(C(F)(F)F)oc2c1	C=Cc1ccc2[c]c(C(F)(F)F)oc2c1 + [H]	507.4
acetoxy	C=Cc1ccc2cc(OC(C)=O)oc2c1	C=Cc1ccc2[c]c(OC(C)=O)oc2c1 + [H]	506.7
cyano	C=Cc1ccc2cc(C#N)oc2c1	C=Cc1ccc2[c]c(C#N)oc2c1 + [H]	506.7
H	C=Cc1ccc2ccoc2c1	C=Cc1ccc2[c]coc2c1 + [H]	502.8
tert-butyl	C=Cc1ccc2cc(C(C)(C)C)oc2c1	C=Cc1ccc2[c]c(C(C)(C)C)oc2c1 + [H]	501.3

**Deprotonation enthalpy**

substituent	molecule	product	deprotonation enthalpy (kJ/mol)
cyano	N#CCC(=O)CC(=O)OO	N#C[CH-]C(=O)CC(=O)OO	1360.9
acetyl	CC(=O)CC(=O)CC(=O)OO	CC(=O)[CH-]C(=O)CC(=O)OO	1383.3
methoxycarbonyl	COC(=O)CC(=O)CC(=O)OO	COC(=O)[CH-]C(=O)CC(=O)OO	1384.1
methylsulfonyl	CS(=O)(=O)CC(=O)CC(=O)OO	CS(=O)(=O)[CH-]C(=O)CC(=O)OO	1379.5
carbamoyl	NC(=O)CC(=O)CC(=O)OO	NC(=O)[CH-]C(=O)CC(=O)OO	1377.2
isopropyl	CC(C)CC(=O)CC(=O)OO	CC(C)[CH-]C(=O)CC(=O)OO	1474.1
hydroxymethyl	O=C(CCO)CC(=O)OO	O=C([CH-]CO)CC(=O)OO	1446.3
H	CC(=O)CC(=O)OO	[CH2-]C(=O)CC(=O)OO	1484.1